## Bond dissociation enthalpy by substituent, computed (gas phase, 298.15 K, ±0.6 kcal/mol)

substituent: molecule | product | bond dissociation enthalpy (kcal/mol)
- H: pentane, CCCCC | [CH2]CCCC + [H] | 101.3
- methyl: hexane, CCCCCC | [CH2]CCCCC + [H] | 101.3
- acetoxy: CCCCCOC(C)=O | [CH2]CCCCOC(C)=O + [H] | 101.4
- dimethylamino: CCCCCN(C)C | [CH2]CCCCN(C)C + [H] | 101.4
- bromo: CCCCCBr | [CH2]CCCCBr + [H] | 101.5
- cyano: CCCCCC#N | [CH2]CCCCC#N + [H] | 101.6
- methylsulfonyl: CCCCCS(C)(=O)=O | [CH2]CCCCS(C)(=O)=O + [H] | 101.6
- nitro: CCCCC[N+](=O)[O-] | [CH2]CCCC[N+](=O)[O-] + [H] | 102.0

- methoxycarbonyl: COC(=O)c1ccc2cccc([N+](=O)[O-])c2c1 | COC(=O)c1ccc2c[c]cc([N+](=O)[O-])c2c1 + [H] | 113.8
- H: 1-nitronaphthalene, O=[N+]([O-])c1cccc2ccccc12 | O=[N+]([O-])c1c[c]cc2ccccc12 + [H] | 113.8
- cyclopropyl: O=[N+]([O-])c1cccc2ccc(C3CC3)cc12 | O=[N+]([O-])c1c[c]cc2ccc(C3CC3)cc12 + [H] | 113.8
- carbamoyl: NC(=O)c1ccc2cccc([N+](=O)[O-])c2c1 | NC(=O)c1ccc2c[c]cc([N+](=O)[O-])c2c1 + [H] | 113.9
- trifluoromethyl: O=[N+]([O-])c1cccc2ccc(C(F)(F)F)cc12 | O=[N+]([O-])c1c[c]cc2ccc(C(F)(F)F)cc12 + [H] | 113.9
- methylthio: CSc1ccc2cccc([N+](=O)[O-])c2c1 | CSc1ccc2c[c]cc([N+](=O)[O-])c2c1 + [H] | 113.9
- bromo: O=[N+]([O-])c1cccc2ccc(Br)cc12 | O=[N+]([O-])c1c[c]cc2ccc(Br)cc12 + [H] | 114.0
- nitro: O=[N+]([O-])c1ccc2cccc([N+](=O)[O-])c2c1 | O=[N+]([O-])c1ccc2c[c]cc([N+](=O)[O-])c2c1 + [H] | 114.0

substituent: molecule, product, bond dissociation enthalpy (kcal/mol)
- trifluoromethyl: FC(F)(F)CNc1cccc(Cl)c1, FC(F)(F)C[N]c1cccc(Cl)c1 + [H], 88.5
- isopropyl: CC(C)CNc1cccc(Cl)c1, CC(C)C[N]c1cccc(Cl)c1 + [H], 88.7
- ethyl: CCCNc1cccc(Cl)c1, CCC[N]c1cccc(Cl)c1 + [H], 88.8
- methylthio: CSCNc1cccc(Cl)c1, CSC[N]c1cccc(Cl)c1 + [H], 89.1
- amino: NCNc1cccc(Cl)c1, NC[N]c1cccc(Cl)c1 + [H], 89.5
- methylsulfonyl: CS(=O)(=O)CNc1cccc(Cl)c1, CS(=O)(=O)C[N]c1cccc(Cl)c1 + [H], 89.6
- aminomethyl: NCCNc1cccc(Cl)c1, NCC[N]c1cccc(Cl)c1 + [H], 89.7
- vinyl: C=CCNc1cccc(Cl)c1, C=CC[N]c1cccc(Cl)c1 + [H], 90.0